Computed torsional profiles (gas phase, the rest relaxed at each angle, atoms numbered as in the SMILES, hydrogens last, from a machine-learned potential, ±0.1 kcal/mol):

OCC1C=COC=C1

O1-C2-C3-C4 angle (degrees): energy (kcal/mol)
-150: 2.5
-120: 4.4
-90: 2.3
-60: 0.0
-30: 2.3
0: 4.7
30: 2.3
60: 0.0
90: 2.3
120: 4.4
150: 2.5
180: 1.0

N#C/C=C/Oc1ccccc1

C3-C4-O5-C6 angle (degrees): energy (kcal/mol)
-150: 0.3
-120: 2.2
-90: 4.4
-60: 4.1
-30: 1.5
0: 0.0
30: 1.5
60: 4.1
90: 4.4
120: 2.2
150: 0.3
180: 0.4

COc1cc(=O)[nH]c(=O)[nH]1

C1-O2-C3-C4 angle (degrees): energy (kcal/mol)
-150: 5.8
-120: 6.2
-90: 6.2
-60: 4.9
-30: 1.7
0: 0.0
30: 1.7
60: 4.9
90: 6.2
120: 6.2
150: 5.8
180: 5.5

C1=C[C@@H](c2cccs2)C1

C2-C3-C4-C5 angle (degrees): energy (kcal/mol)
-150: 0.0
-120: 0.5
-90: 1.3
-60: 1.8
-30: 1.2
0: 0.4
30: 0.4
60: 1.0
90: 1.5
120: 1.4
150: 1.5
180: 0.8